Computed geometry (gas phase, Å, at the energy minimum):

23
C8H11NO3
H -0.095 -1.184 -1.132
H 1.615 -1.880 -3.651
C 0.843 0.335 1.609
H -0.221 -1.766 -3.566
H 1.668 0.590 2.276
O 0.704 -2.935 -2.054
H -3.601 1.211 0.581
C -2.751 1.679 1.066
H 0.655 -0.732 1.728
C 2.105 -1.208 -1.057
C -0.392 1.150 1.924
O 0.903 1.497 -0.490
H -0.679 1.027 2.972
H 2.940 -1.824 -1.385
H -2.467 2.578 0.519
C 1.306 0.582 0.191
C 0.716 -1.921 -3.048
C 0.789 -1.570 -1.625
N 2.335 -0.270 -0.232
C -1.578 0.739 1.078
H -3.011 1.984 2.080
H -0.208 2.214 1.771
O -1.576 -0.296 0.445
SMILES: CC(=O)CCC(=O)/N=C\[C@H]1CO1

28
C12H12ClNO2
C 3.020 -0.524 -1.311
H -4.596 2.075 1.704
C 1.037 0.653 -2.285
H 1.110 1.464 -1.563
H -0.989 -1.101 2.867
Cl -4.849 1.363 4.430
H 3.077 0.772 -3.000
C 4.362 -1.184 -1.460
N -0.887 0.106 -0.878
H -2.938 1.373 -0.022
H 5.066 -0.506 -1.943
H -0.116 -1.044 0.649
O 0.110 -1.549 -2.119
C -3.701 0.870 3.235
H -2.640 -0.404 4.590
C -2.698 -0.023 3.581
O 2.453 -0.453 -0.241
C -0.878 -0.335 0.318
C -1.779 -0.407 2.612
H 0.601 1.062 -3.198
C -1.863 0.093 1.314
H 2.304 -0.774 -3.291
C 2.393 0.039 -2.568
C -3.804 1.382 1.943
C 0.085 -0.396 -1.757
C -2.883 0.991 0.987
H 4.740 -1.485 -0.489
H 4.262 -2.058 -2.104
SMILES: CC(=O)CCC(=O)/N=C/c1ccc(Cl)cc1

30
C12H14N2O2
N 2.621 3.008 -4.647
C 0.522 0.988 -1.634
H 2.944 0.476 -3.958
H 0.780 4.065 -3.058
H -0.550 -3.249 3.613
C 1.951 2.354 -3.624
H 0.184 -3.186 1.227
C -0.896 -1.451 0.694
H 1.686 -0.719 -2.194
H -3.575 -1.530 3.893
O -0.870 -0.313 3.533
O -2.099 -1.302 0.695
N -0.053 -0.927 -0.301
H 0.716 -1.727 2.038
H -0.468 2.862 -1.304
C 0.981 3.018 -2.869
H -0.980 0.898 -0.059
C 2.196 0.996 -3.373
C 1.494 0.326 -2.392
H -1.960 -3.134 2.575
C -0.236 0.305 -0.597
C -2.692 -1.475 4.532
C -1.483 -1.352 3.647
C -1.065 -2.602 2.898
H -2.770 -0.612 5.186
H -2.654 -2.395 5.115
C -0.168 -2.280 1.723
H 3.507 2.610 -4.906
C 0.280 2.339 -1.886
H 2.657 4.009 -4.569
SMILES: CC(=O)CCC(=O)/N=C/c1ccc(N)cc1

30
C12H14N2O2
N -0.277 -2.586 -0.307
H 2.563 -0.342 4.231
C 1.555 -1.319 2.611
H -0.591 0.706 -4.242
C -0.638 -1.625 -1.237
C 2.080 -0.221 3.270
H -0.645 2.416 -3.741
H 2.176 3.042 3.045
C -2.025 -1.048 -1.041
H -2.389 -0.763 -3.147
C 0.850 0.082 0.792
H -2.019 -0.463 -0.118
H 1.291 2.159 0.986
C -1.501 1.024 -2.365
H -2.728 -1.868 -0.898
C 1.367 1.183 1.447
C 1.988 1.050 2.696
C -2.410 -0.182 -2.226
H 0.559 -3.311 1.358
C 0.380 -2.412 0.770
N 2.551 2.151 3.320
H 0.386 0.241 -0.169
H -3.427 0.199 -2.099
C 0.928 -1.193 1.367
O -1.070 1.597 -1.386
H 2.675 2.071 4.314
H 1.626 -2.297 3.070
C -1.191 1.478 -3.761
H -2.111 1.586 -4.337
O 0.047 -1.353 -2.202
SMILES: CC(=O)CCC(=O)/N=C\c1ccc(N)cc1